A molecule relaxed and distorted: calculated positions (Å); atoms in the order of the SMILES, hydrogens last

C=CC/C(=N\O)c1ccc(Cl)cc1:

Relaxed:
atom x y z
C1 2.30 -1.56 1.89
C2 2.22 -1.28 0.59
C3 1.03 -1.60 -0.28
C4 0.51 -0.37 -0.98
N5 1.02 0.08 -2.07
O6 2.08 -0.72 -2.51
C7 -0.61 0.40 -0.42
C8 -1.39 1.22 -1.24
C9 -2.44 1.96 -0.72
C10 -2.72 1.87 0.64
Cl11 -4.03 2.79 1.30
C12 -1.96 1.07 1.48
C13 -0.91 0.33 0.94
H14 1.48 -2.04 2.40
H15 3.17 -1.31 2.46
H16 3.05 -0.79 0.09
H17 1.33 -2.32 -1.04
H18 0.24 -2.04 0.33
H19 2.34 -0.28 -3.32
H20 -1.17 1.27 -2.30
H21 -3.05 2.59 -1.35
H22 -2.19 1.02 2.53
H23 -0.31 -0.28 1.60

0.26 eV higher:
atom x y z
C1 2.30 -1.54 1.88
C2 2.23 -1.29 0.56
C3 1.04 -1.59 -0.28
C4 0.54 -0.37 -0.96
N5 1.00 0.08 -2.11
O6 2.06 -0.73 -2.57
C7 -0.62 0.38 -0.44
C8 -1.36 1.23 -1.25
C9 -2.47 1.97 -0.72
C10 -2.72 1.86 0.64
Cl11 -4.03 2.79 1.31
C12 -1.95 1.07 1.46
C13 -0.92 0.37 0.95
H14 1.47 -2.05 2.38
H15 3.15 -1.32 2.47
H16 3.06 -0.79 0.09
H17 1.34 -2.34 -1.01
H18 0.24 -2.02 0.34
H19 2.37 -0.32 -3.34
H20 -1.16 1.27 -2.29
H21 -3.04 2.60 -1.36
H22 -2.16 0.99 2.51
H23 -0.31 -0.27 1.61